Computed conformers (isolated molecules, atoms numbered as in the SMILES, hydrogens last, ±0.004 eV)

**C=C(CN(c1ccccn1)S(=O)(=O)c1ccncc1)NC(C)=O**

conformer: shape | relative energy (eV)
- 1: C1-C2-C3-N4 -123°; C2-C3-N4-C5 -99°; C3-N4-C5-C6 -140°; C3-N4-S11-O12 159°; N4-S11-C14-C15 -78°; hydrogen bond N20-H···N10 1.96 Å | 0.000
- 2: C1-C2-C3-N4 -123°; C2-C3-N4-C5 -100°; C3-N4-C5-C6 -140°; C3-N4-S11-O12 158°; N4-S11-C14-C15 -79°; hydrogen bond N20-H···N10 1.97 Å | 0.016
- 3: C1-C2-C3-N4 16°; C2-C3-N4-C5 71°; C3-N4-C5-C6 -153°; C3-N4-S11-O12 178°; N4-S11-C14-C15 -90° | 0.310

**COC(=O)Cc1ccccc1**

- 1: C1-O2-C3-O4 2°; O2-C3-C5-C6 87°; C3-C5-C6-C7 75° | 0.000
- 2: C1-O2-C3-O4 -2°; O2-C3-C5-C6 -85°; C3-C5-C6-C7 -79° | 0.000
- 3: C1-O2-C3-O4 0°; O2-C3-C5-C6 180°; C3-C5-C6-C7 -90° | 0.030
- 4: C1-O2-C3-O4 179°; O2-C3-C5-C6 -78°; C3-C5-C6-C7 -41° | 0.309

**CC(=O)O[C@H]1C(=O)NC(=O)[C@H]1C1CCC1**

- 1: C1-C2-O4-C5 -177°; C2-O4-C5-C6 156°; C9-C11-C12-C13 -166° | 0.000
- 2: C1-C2-O4-C5 -176°; C2-O4-C5-C6 113°; C9-C11-C12-C13 -169° | 0.032
- 3: C1-C2-O4-C5 -173°; C2-O4-C5-C6 97°; C9-C11-C12-C13 -61° | 0.034
- 4: C1-C2-O4-C5 177°; C2-O4-C5-C6 -48°; C9-C11-C12-C13 -69° | 0.046
- 5: C1-C2-O4-C5 179°; C2-O4-C5-C6 -47°; C9-C11-C12-C13 39° | 0.082

**CC(=O)O[C@H]1C(=O)NC(=O)[C@@H]1C1CCC1**

- 1: C1-C2-O4-C5 178°; C2-O4-C5-C6 -53°; C9-C11-C12-C13 175° | 0.000
- 2: C1-C2-O4-C5 178°; C2-O4-C5-C6 -53°; C9-C11-C12-C13 -47° | 0.006
- 3: C1-C2-O4-C5 -175°; C2-O4-C5-C6 111°; C9-C11-C12-C13 -170° | 0.007
- 4: C1-C2-O4-C5 177°; C2-O4-C5-C6 -53°; C9-C11-C12-C13 174° | 0.021
- 5: C1-C2-O4-C5 -179°; C2-O4-C5-C6 165°; C9-C11-C12-C13 60° | 0.027